Conformers of C#C[C@H]1C[C@H]1CC=C (calculated, gas phase, atoms numbered as in the SMILES, hydrogens last, from a machine-learned potential, ±0.004 eV)

conformer: shape | relative energy (eV)
1: C4-C5-C6-C7 153°; C5-C6-C7-C8 118° | 0.000
2: C4-C5-C6-C7 -85°; C5-C6-C7-C8 -121° | 0.018
3: C4-C5-C6-C7 -84°; C5-C6-C7-C8 4° | 0.022
4: C4-C5-C6-C7 157°; C5-C6-C7-C8 -7° | 0.024
5: C4-C5-C6-C7 159°; C5-C6-C7-C8 -119° | 0.034